**Computed geometry (isolated molecules, Å, at the energy minimum)**

32
C11H11BrN6O2S
H 0.785 0.293 5.503
C 0.603 -1.627 2.928
Br 2.635 -0.678 -2.362
C -0.674 1.667 -1.427
O -0.185 0.702 -3.583
H -0.426 3.020 1.980
H 1.516 0.698 0.057
N 0.476 -3.175 -1.294
H 0.530 -2.689 -0.411
C -0.232 -2.566 -2.284
C -0.889 -0.503 -3.399
H -1.869 3.918 2.511
C -1.391 2.012 -0.511
N 0.690 -1.322 4.205
C 0.319 1.061 -2.324
C 0.715 -0.006 4.468
C 0.762 -0.303 -1.726
N 0.566 0.664 2.293
S -2.412 2.466 0.743
H 1.166 1.727 -2.468
H 0.319 -4.167 -1.259
C 0.557 -0.618 1.955
N 0.424 -0.970 0.603
C -1.301 3.572 1.650
C 0.932 -0.171 -0.246
N -0.207 -1.167 -2.274
O -0.844 -3.155 -3.152
H 0.566 -2.671 2.643
H -1.026 4.417 1.027
H -0.825 -1.097 -4.303
N 0.651 0.982 3.586
H -1.931 -0.316 -3.130
SMILES: CSC#C[C@@H]1OCN(C(N)=O)[C@]1(Br)/C=N/c1cncnn1

46
C13H24BN5O2S
H 2.912 -0.853 -1.334
N -1.852 0.351 1.039
C 0.662 -2.408 -0.699
C 0.862 -0.896 -0.824
C -3.545 -0.721 2.441
H -0.528 4.328 -2.388
H -1.311 4.034 -0.816
N -1.346 -0.640 0.322
C -1.037 3.592 -1.769
B 2.633 1.116 -0.518
C -3.247 0.393 1.456
C -3.708 1.283 -0.795
H 2.882 -3.156 0.606
N -1.031 1.365 1.211
H 1.209 -1.051 -2.954
C -4.137 0.315 0.209
H -5.168 0.496 0.517
H 4.294 -2.453 1.398
H -3.354 1.371 1.922
C -0.126 -0.183 0.053
N 2.964 -1.011 0.712
C 2.318 -0.460 -0.499
C 2.217 -0.895 1.953
O 2.153 1.949 -1.490
H -0.338 -2.677 -1.036
H -0.486 -0.794 -2.513
H 2.519 2.829 -1.374
H -4.081 -0.697 -0.196
S -2.526 3.128 -2.689
H -2.930 -0.620 3.333
H 1.388 -2.926 -1.327
H 1.335 -1.547 2.002
H 4.140 -2.364 -0.357
H -3.347 -1.689 1.984
H 3.843 0.825 0.882
N 0.081 1.038 0.595
H -4.592 -0.680 2.734
C 3.586 -2.317 0.579
H -0.391 2.732 -1.615
H 2.875 -1.169 2.778
H 0.662 0.553 -2.453
O 3.550 1.590 0.363
C -3.210 2.054 -1.585
H 0.773 -2.759 0.324
C 0.541 -0.512 -2.280
H 1.888 0.132 2.098
SMILES: CSC#CC[C@@H](C)n1nnc(C(C)(C)[C@@H](B(O)O)N(C)C)n1

46
C13H24BN5O2S
H 0.423 1.330 -3.211
N -1.377 -1.998 -0.708
C -1.417 -3.155 1.437
H 2.589 2.197 -0.300
H 0.903 1.182 2.811
C 0.745 1.631 -2.215
C -0.635 -0.139 -1.196
H 3.288 1.040 0.837
C 1.016 0.411 2.037
H 2.514 2.505 1.449
H -1.797 -4.054 1.924
H -1.980 1.722 -2.581
H -1.714 -3.980 -0.535
C -1.645 2.066 -1.603
H -3.775 -1.986 0.534
H -1.472 3.140 -1.661
H -2.441 1.872 -0.882
C 0.041 -3.159 1.401
H 2.301 -0.988 -0.307
H -1.778 -2.294 2.003
N -0.158 -1.014 -2.108
N 1.209 0.979 0.710
C 1.241 -3.077 1.256
H 1.647 1.068 -1.983
H 1.876 -0.211 2.287
O -0.002 3.628 1.890
H 3.902 -1.674 -0.717
H 0.971 2.695 -2.224
H 0.131 -0.223 2.033
C -0.356 1.339 -1.198
C 2.864 -1.903 -0.486
H 2.417 -2.468 -1.299
N -0.634 -2.193 -1.776
C -3.512 -2.920 0.041
N -1.415 -0.740 -0.299
C -2.004 -3.092 0.022
S 2.900 -2.906 1.024
O 0.474 4.206 -0.394
H -3.909 -2.906 -0.971
H 0.148 4.551 2.099
H -3.969 -3.745 0.584
C 2.457 1.726 0.672
C 0.023 1.739 0.246
H 0.556 5.109 -0.083
B 0.164 3.290 0.573
H -0.811 1.397 0.866
SMILES: CSC#CC[C@@H](C)n1nnc(C(C)(C)[C@H](B(O)O)N(C)C)n1

42
C14H18ClN5O2S2
N -0.524 -2.337 2.208
H 1.105 2.117 -4.722
H 0.255 0.207 0.440
H 2.915 -0.176 -2.927
C 2.592 2.901 -3.598
H 2.790 3.625 -4.385
N -2.102 -0.177 0.022
O -1.954 1.670 -1.256
H 1.710 5.698 -3.336
C 1.750 3.488 -2.448
C -1.767 -2.862 2.324
H -3.638 -2.247 1.337
H -3.489 -6.253 7.019
H 2.216 0.733 0.591
C -2.583 -2.114 1.496
C 0.796 2.339 -2.045
Cl 0.430 3.362 0.479
C -2.278 -4.906 3.894
H -4.156 -4.900 6.079
O 3.009 1.014 -1.302
C -3.254 -5.449 6.326
H 3.541 2.545 -3.199
S 0.709 4.882 -2.983
C -1.380 0.863 -0.553
C -1.723 -1.156 0.925
C 2.220 0.255 -2.212
C 2.278 1.494 -0.196
H 1.703 -0.549 -1.681
H -3.078 -0.127 -0.209
H 0.365 0.555 -3.257
H -2.510 -4.791 6.764
N -0.038 0.848 -0.288
H 2.366 3.819 -1.616
N 1.845 1.758 -4.128
H 2.831 2.343 0.192
S -2.587 -6.252 4.847
C 0.851 1.935 -0.577
C -2.043 -3.963 3.166
C 1.224 1.150 -2.949
H -0.233 2.607 -2.272
N -0.472 -1.297 1.357
H 0.310 -2.646 2.673
SMILES: CSC#Cc1cc(NC(=O)N[C@@]2(Cl)COC[C@@H]3NC[C@@H](S)[C@@H]32)n[nH]1